Deprotonation enthalpies (computed, gas phase, 298.15 K, ±0.4 kcal/mol)

SCCCCCBr:

ion formed: atom, deprotonation enthalpy (kcal/mol)
[S-]CCCCCBr: S, 349.1

SCCCCCCl:

[S-]CCCCCCl: S, 348.8